**Calculated conformers (isolated molecules, atoms numbered as in the SMILES, hydrogens last, from a machine-learned potential, ±0.4 kJ/mol)**

**C1CC[C@H]2CO[C@@H]3CNCC[C@]23CC1**

| conformer | shape | ΔE (kJ/mol) |
| --- | --- | --- |
| 1 | O6 on C7 axial; C13 on C12 axial; C4 on C12 equatorial | 0.00 |
| 2 | O6 on C7 axial; C13 on C12 axial; C4 on C12 equatorial | 11.73 |
| 3 | differs in other angles | 13.81 |
| 4 | differs in other angles | 19.77 |
| 5 | differs in other angles | 20.69 |

**C1CC[C@H]2CO[C@H]3CNCS[C@@H]3[C@@H]2CC1**

| conformer | shape | ΔE (kJ/mol) |
| --- | --- | --- |
| 1 | differs in other angles | 0.00 |
| 2 | differs in other angles | 1.45 |
| 3 | differs in other angles | 11.83 |
| 4 | differs in other angles | 12.82 |
| 5 | differs in other angles | 26.45 |

**C1CC[C@H]2CO[C@@H]3CNCS[C@H]3[C@@H]2CC1**

| conformer | shape | ΔE (kJ/mol) |
| --- | --- | --- |
| 1 | C3 on C4 equatorial; C8 on C7 equatorial; S11 on C12 equatorial; C14 on C13 equatorial; O6 on C7 equatorial; C13 on C12 equatorial | 0.00 |
| 2 | differs in other angles | 7.97 |
| 3 | differs in other angles | 10.50 |
| 4 | differs in other angles | 14.05 |
| 5 | differs in other angles | 25.46 |